Enthalpies of homolysis (computed, isolated molecules, 298.15 K, from a machine-learned potential, ±2 kJ/mol):

**C=Cc1cc(C2CC2)oc1C1CC1**

| bond | radicals formed | enthalpy of homolysis (kJ/mol) |
| --- | --- | --- |
| C-C | [CH]=C (vinyl radical) + [c]1cc(C2CC2)oc1C1CC1 | 517.3 |
| C-C | C=Cc1c[c]oc1C1CC1 + [CH]1CC1 | 508.6 |
| C-C | C=Cc1[c]oc(C2CC2)c1 + [CH]1CC1 | 507.9 |
| C-H | [CH]=Cc1cc(C2CC2)oc1C1CC1 + [H] (hydrogen atom) | 470.0 |
| C-H | C=[C]c1cc(C2CC2)oc1C1CC1 + [H] (hydrogen atom) | 437.4 |
| C-H | C=Cc1[c]c(C2CC2)oc1C1CC1 + [H] (hydrogen atom) | 500.6 |
| C-H | C=Cc1cc([C]2CC2)oc1C1CC1 + [H] (hydrogen atom) | 403.2 |
| C-H | C=Cc1cc(C2[CH]C2)oc1C1CC1 + [H] (hydrogen atom) | 454.6 |
| C-H | C=Cc1cc(C2CC2)oc1[C]1CC1 + [H] (hydrogen atom) | 383.5 |
| C-H | C=Cc1cc(C2CC2)oc1C1[CH]C1 + [H] (hydrogen atom) | 456.4 |

**CC(C)(C)CNC(=O)C(N)CO**

| bond | radicals formed | enthalpy of homolysis (kJ/mol) |
| --- | --- | --- |
| C-C | [CH3] (methyl radical) + C[C](C)CNC(=O)C(N)CO | 371.5 |
| C-C | C[C](C)C (tert-butyl radical) + [CH2]NC(=O)C(N)CO | 340.6 |
| C-N | [CH2]C(C)(C)C + [NH]C(=O)C(N)CO | 423.3 |
| C-N | CC(C)(C)C[NH] + NC([C]=O)CO | 420.0 |
| C-C | CC(C)(C)CN[C]=O + N[CH]CO | 357.1 |
| C-N | CC(C)(C)CNC(=O)[CH]CO + [NH2] (amino radical) | 356.6 |
| C-C | CC(C)(C)CNC(=O)[CH]N + [CH2]O | 323.8 |
| C-O | [CH2]C(N)C(=O)NCC(C)(C)C + [OH] (hydroxyl radical) | 409.3 |
| C-H | [CH2]C(C)(C)CNC(=O)C(N)CO + [H] (hydrogen atom) | 429.9 |
| C-H | CC(C)(C)[CH]NC(=O)C(N)CO + [H] (hydrogen atom) | 394.7 |
| N-H | CC(C)(C)C[N]C(=O)C(N)CO + [H] (hydrogen atom) | 459.2 |
| C-H | CC(C)(C)CNC(=O)[C](N)CO + [H] (hydrogen atom) | 363.5 |
| N-H | CC(C)(C)CNC(=O)C([NH])CO + [H] (hydrogen atom) | 422.9 |
| C-H | CC(C)(C)CNC(=O)C(N)[CH]O + [H] (hydrogen atom) | 402.9 |
| O-H | CC(C)(C)CNC(=O)C(N)C[O] + [H] (hydrogen atom) | 448.7 |

**COC(=O)COCC=O**

| bond | radicals formed | enthalpy of homolysis (kJ/mol) |
| --- | --- | --- |
| C-O | [CH3] (methyl radical) + [O]C(=O)COCC=O | 373.2 |
| C-O | C[O] (methoxy radical) + O=[C]COCC=O | 417.0 |
| C-C | CO[C]=O + [CH2]OCC=O | 369.4 |
| C-O | [CH2]C(=O)OC + [O]CC=O | 333.2 |
| C-O | COC(=O)C[O] + [CH2]C=O | 327.7 |
| C-C | [CH2]OCC(=O)OC + [CH]=O (formyl radical) | 332.4 |
| C-H | [CH2]OC(=O)COCC=O + [H] (hydrogen atom) | 417.1 |
| C-H | COC(=O)[CH]OCC=O + [H] (hydrogen atom) | 367.0 |
| C-H | COC(=O)CO[CH]C=O + [H] (hydrogen atom) | 353.2 |
| C-H | COC(=O)COC[C]=O + [H] (hydrogen atom) | 370.6 |

**C#Cc1ccncc1CC**

| bond | radicals formed | enthalpy of homolysis (kJ/mol) |
| --- | --- | --- |
| C-C | [C]#C + CCc1[c]ccnc1 | 582.2 |
| C-C | C#Cc1[c]cncc1 + [CH2]C (ethyl radical) | 439.9 |
| C-C | C#Cc1ccncc1[CH2] + [CH3] (methyl radical) | 324.0 |
| C-H | [C]#Cc1ccncc1CC + [H] (hydrogen atom) | 552.9 |
| C-H | C#Cc1[c]cncc1CC + [H] (hydrogen atom) | 477.6 |
| C-H | C#Cc1c[c]ncc1CC + [H] (hydrogen atom) | 451.1 |
| C-H | C#Cc1ccn[c]c1CC + [H] (hydrogen atom) | 448.7 |
| C-H | C#Cc1ccncc1[CH]C + [H] (hydrogen atom) | 366.3 |
| C-H | C#Cc1ccncc1C[CH2] + [H] (hydrogen atom) | 427.4 |